# Conformers of CC(=O)N[C@H]1CNCC[C@@]1(C)[C@H](N)NO, computed (gas phase, atoms numbered as in the SMILES, hydrogens last, ±0.4 kJ/mol)

| conformer | shape | ΔE (kJ/mol) |
| --- | --- | --- |
| 1 | C1-C2-N4-C5 -179°; C2-N4-C5-C6 84°; C9-C10-C12-N13 -50°; C10-C12-N13-H32 -36°; C10-C12-N14-O15 -177°; N4 on C5 equatorial; C11 on C10 equatorial; C12 on C10 axial; hydrogen bond O15-H···N13 2.08 Å | 0.00 |
| 2 | C1-C2-N4-C5 179°; C2-N4-C5-C6 83°; C9-C10-C12-N13 -50°; C10-C12-N13-H32 -176°; C10-C12-N14-O15 -177°; N4 on C5 equatorial; C11 on C10 equatorial; C12 on C10 axial | 0.26 |
| 3 | C1-C2-N4-C5 176°; C2-N4-C5-C6 79°; C9-C10-C12-N13 -167°; C10-C12-N13-H32 -176°; C10-C12-N14-O15 -176°; N4 on C5 equatorial; C11 on C10 equatorial; C12 on C10 axial; hydrogen bond N4-H···N13 2.02 Å | 7.98 |
| 4 | C1-C2-N4-C5 -171°; C2-N4-C5-C6 118°; C9-C10-C12-N13 175°; C10-C12-N13-H32 -67°; C10-C12-N14-O15 -172°; N4 on C5 axial; C11 on C10 axial; C12 on C10 equatorial; hydrogen bond N13-H···O3 2.21 Å | 9.61 |
| 5 | C1-C2-N4-C5 -176°; C2-N4-C5-C6 122°; C9-C10-C12-N13 -63°; C10-C12-N13-H32 -77°; C10-C12-N14-O15 63°; N4 on C5 axial; C11 on C10 axial; C12 on C10 equatorial; hydrogen bond N14-H···O3 2.05 Å | 11.17 |